## Conformers, computed (isolated molecules, atoms numbered as in the SMILES, hydrogens last, ±0.4 kJ/mol)

### c1ccc(C[C@H]2N[C@H]2c2cccs2)cc1

conformer	shape	ΔE (kJ/mol)
1	C3-C4-C5-C6 99°; C4-C5-C6-N7 -157°; N7-C8-C9-C10 2°	0.0
2	C3-C4-C5-C6 -77°; C4-C5-C6-N7 -153°; N7-C8-C9-C10 179°	0.0

### c1ccc(O[C@H]2N[C@H]2c2ccncc2)cc1

conformer	shape	ΔE (kJ/mol)
1	C3-C4-O5-C6 -177°; C4-O5-C6-N7 -152°; N7-C8-C9-C10 -167°	0.0
2	C3-C4-O5-C6 -9°; C4-O5-C6-N7 82°; N7-C8-C9-C10 11°	1.5
3	C3-C4-O5-C6 171°; C4-O5-C6-N7 86°; N7-C8-C9-C10 -171°	1.5
4	C3-C4-O5-C6 171°; C4-O5-C6-N7 81°; N7-C8-C9-C10 -156°	6.0

### c1ccc(O[C@H]2N[C@@H]2c2ccncc2)cc1

conformer	shape	ΔE (kJ/mol)
1	C3-C4-O5-C6 -174°; C4-O5-C6-N7 -157°; N7-C8-C9-C10 172°	0.0
2	C3-C4-O5-C6 167°; C4-O5-C6-N7 85°; N7-C8-C9-C10 170°	0.7

### c1coc([C@H]2N[C@H]2C2CCC2)c1

conformer	shape	ΔE (kJ/mol)
1	O3-C4-C5-N6 -171°; N6-C7-C8-C9 161°	0.0
2	O3-C4-C5-N6 -149°; N6-C7-C8-C9 -78°	2.1
3	O3-C4-C5-N6 -171°; N6-C7-C8-C9 -93°	3.8
4	O3-C4-C5-N6 -12°; N6-C7-C8-C9 168°	4.3
5	O3-C4-C5-N6 49°; N6-C7-C8-C9 -78°	8.9

### c1coc([C@H]2N[C@@H]2C2CCC2)c1

conformer	shape	ΔE (kJ/mol)
1	O3-C4-C5-N6 -38°; N6-C7-C8-C9 67°	0.0
2	O3-C4-C5-N6 -36°; N6-C7-C8-C9 -163°	3.3
3	O3-C4-C5-N6 -38°; N6-C7-C8-C9 -36°	5.7
4	O3-C4-C5-N6 -175°; N6-C7-C8-C9 -168°	7.8

### c1coc([C@H]2N[C@H]2[C@@H]2CO2)c1

conformer	shape	ΔE (kJ/mol)
1	O3-C4-C5-N6 -166°; N6-C7-C8-C9 -2°	0.0
2	O3-C4-C5-N6 77°; N6-C7-C8-C9 -129°	4.0
3	O3-C4-C5-N6 -20°; N6-C7-C8-C9 -112°	4.8
4	O3-C4-C5-N6 -153°; N6-C7-C8-C9 121°	12.4